Bond dissociation enthalpies of NCSCF (calculated, gas phase, 298.15 K, machine-learned potential, ±0.017 eV)

bond	radicals formed	bond dissociation enthalpy (eV)
C-N	[NH2] + [CH2]SCF	3.549
C-S	[CH2]N + FC[S]	2.988
C-S	NC[S] + [CH2]F	3.293
C-F	[CH2]SCN + [F]	4.552
N-H	[NH]CSCF + [H]	4.404
C-H	N[CH]SCF + [H]	3.911
C-H	NCS[CH]F + [H]	4.157